# Enthalpies of homolysis, calculated (isolated molecules, 298.15 K, some bonds left out, ±0.5 kcal/mol)

## C=C(C)C(=C)C=CC(=O)OC

bond: radicals formed; enthalpy of homolysis (kcal/mol)
C-H: [CH]=C(C=CC(=O)OC)C(=C)C + [H] (hydrogen atom); 112.9
C-H: [CH]=C(C)C(=C)C=CC(=O)OC + [H] (hydrogen atom); 112.0
C-H: C=C(C)C(=C)C=[C]C(=O)OC + [H] (hydrogen atom); 112.0
C-C: [CH]=CC(=C)C(=C)C + CO[C]=O; 107.1
C-C: C=[C]C(=C)C + [CH]=CC(=O)OC; 106.5
C-H: C=C(C)C(=C)[C]=CC(=O)OC + [H] (hydrogen atom); 102.9
C-O: C=C(C)C(=C)C=C[C]=O + C[O] (methoxy radical); 99.7
C-H: [CH2]OC(=O)C=CC(=C)C(=C)C + [H] (hydrogen atom); 98.8
C-C: C=[C]C + C=[C]C=CC(=O)OC; 97.4
C-C: C=[C]C(=C)C=CC(=O)OC + [CH3] (methyl radical); 91.3
C-H: [CH2]C(=C)C(=C)C=CC(=O)OC + [H] (hydrogen atom); 88.1
C-O: C=C(C)C(=C)C=CC([O])=O + [CH3] (methyl radical); 87.7

## C=C(C)C(=C)C=CC(N)=O

C-H: [CH]=C(C)C(=C)C=CC(N)=O + [H] (hydrogen atom); 112.0
C-H: [CH]=C(C=CC(N)=O)C(=C)C + [H] (hydrogen atom); 112.0
N-H: C=C(C)C(=C)C=CC([NH])=O + [H] (hydrogen atom); 111.6
C-H: C=C(C)C(=C)C=[C]C(N)=O + [H] (hydrogen atom); 110.8
C-C: C=[C]C(=C)C + [CH]=CC(N)=O; 105.2
C-H: C=C(C)C(=C)[C]=CC(N)=O + [H] (hydrogen atom); 101.1
C-C: [CH]=CC(=C)C(=C)C + N[C]=O; 100.7
C-N: C=C(C)C(=C)C=C[C]=O + [NH2] (amino radical); 98.0
C-C: C=[C]C + C=[C]C=CC(N)=O; 97.6
C-H: [CH2]C(=C)C(=C)C=CC(N)=O + [H] (hydrogen atom); 88.2

## C=C(C)C(=C)C=CF

C-F: [CH]=CC(=C)C(=C)C + [F] (fluorine atom); 123.9
C-H: C=C(C)C(=C)C=[C]F + [H] (hydrogen atom); 112.8
C-H: [CH]=C(C=CF)C(=C)C + [H] (hydrogen atom); 112.5
C-H: [CH]=C(C)C(=C)C=CF + [H] (hydrogen atom); 111.4
C-C: C=[C]C(=C)C + [CH]=CF; 107.1
C-H: C=C(C)C(=C)[C]=CF + [H] (hydrogen atom); 104.3
C-C: C=[C]C + C=[C]C=CF; 101.0
C-C: C=[C]C(=C)C=CF + [CH3] (methyl radical); 91.7
C-H: [CH2]C(=C)C(=C)C=CF + [H] (hydrogen atom); 88.2

## C=C(C)C(=C)C=CNC(C)=O

C-H: [CH]=C(C)C(=C)C=CNC(C)=O + [H] (hydrogen atom); 112.4
C-H: C=C(C)C(=C)C=[C]NC(C)=O + [H] (hydrogen atom); 112.3
C-N: [CH]=CC(=C)C(=C)C + CC([NH])=O; 112.1
C-H: [CH]=C(C=CNC(C)=O)C(=C)C + [H] (hydrogen atom); 111.5
C-C: C=[C]C(=C)C + [CH]=CNC(C)=O; 106.9
C-H: C=C(C)C(=C)[C]=CNC(C)=O + [H] (hydrogen atom); 105.0
C-C: C=[C]C + C=[C]C=CNC(C)=O; 97.9
C-H: [CH2]C(=O)NC=CC(=C)C(=C)C + [H] (hydrogen atom); 97.8
C-C: C=[C]C(=C)C=CNC(C)=O + [CH3] (methyl radical); 92.7
N-H: C=C(C)C(=C)C=C[N]C(C)=O + [H] (hydrogen atom); 89.7
C-H: [CH2]C(=C)C(=C)C=CNC(C)=O + [H] (hydrogen atom); 89.3
C-C: C=C(C)C(=C)C=CN[C]=O + [CH3] (methyl radical); 89.3
C-N: C=C(C)C(=C)C=C[NH] + C[C]=O (acetyl radical); 77.8

## C=C(C)C=CC(=C)C=O

C-C: [CH]=CC(=C)C + C=[C]C=O; 117.5
C-C: C=[C]C + [CH]=CC(=C)C=O; 114.5
C-H: [CH]=C(C)C=CC(=C)C=O + [H] (hydrogen atom); 112.9
C-H: [CH]=C(C=O)C=CC(=C)C + [H] (hydrogen atom); 112.7
C-H: C=C(C)[C]=CC(=C)C=O + [H] (hydrogen atom); 104.0
C-H: C=C(C)C=[C]C(=C)C=O + [H] (hydrogen atom); 101.9
C-H: [CH2]C(=C)C=CC(=C)C=O + [H] (hydrogen atom); 90.9
C-H: C=C(C)C=CC(=C)[C]=O + [H] (hydrogen atom); 90.3
C-C: C=[C]C=CC(=C)C=O + [CH3] (methyl radical); 87.3
C-C: C=[C]C=CC(=C)C + [CH]=O (formyl radical); 83.5

## C=C(C)C=CC(=C)N

C-C: C=[C]C + [CH]=CC(=C)N; 114.1
C-H: [CH]=C(N)C=CC(=C)C + [H] (hydrogen atom); 114.0
C-C: [CH]=CC(=C)C + C=[C]N; 113.7
C-H: [CH]=C(C)C=CC(=C)N + [H] (hydrogen atom); 112.7
C-H: C=C(N)[C]=CC(=C)C + [H] (hydrogen atom); 105.6
C-H: C=C(C)[C]=CC(=C)N + [H] (hydrogen atom); 103.4
C-H: [CH2]C(=C)C=CC(=C)N + [H] (hydrogen atom); 90.9
C-N: C=[C]C=CC(=C)C + [NH2] (amino radical); 90.8
N-H: C=C(C)C=CC(=C)[NH] + [H] (hydrogen atom); 90.5
C-C: C=[C]C=CC(=C)N + [CH3] (methyl radical); 88.4

## C=C(C)C=CC1CC1

C-C: C=[C]C + [CH]=CC1CC1; 113.0
C-H: [CH]=C(C)C=CC1CC1 + [H] (hydrogen atom); 112.7
C-C: [CH]=CC(=C)C + [CH]1CC1; 110.2
C-H: C=C(C)C=CC1[CH]C1 + [H] (hydrogen atom); 107.9
C-H: C=C(C)C=[C]C1CC1 + [H] (hydrogen atom); 106.7
C-H: C=C(C)[C]=CC1CC1 + [H] (hydrogen atom); 103.0
C-H: [CH2]C(=C)C=CC1CC1 + [H] (hydrogen atom); 90.9
C-C: C=[C]C=CC1CC1 + [CH3] (methyl radical); 90.4
C-H: C=C(C)C=C[C]1CC1 + [H] (hydrogen atom); 90.2